# Calculated reaction thermochemistry (gas phase, 298.15 K, ±3 kJ/mol)

| reaction | type | reaction enthalpy (kJ/mol) |
| --- | --- | --- |
| C=C(COC(Br)C(Br)C=O)CC(=O)O ⇌ C=C(COC=CC=O)CC(=O)O + bromine, BrBr | reverse of the addition of bromine to the C=C bond | 93 |
| C=C(COC=CC(O)C#N)CC(=O)O ⇌ C=C(COC=CC=O)CC(=O)O + hydrogen cyanide, C#N | reverse of the addition of hydrogen cyanide to the carbonyl group | 31 |
| C=C(COC=CC=NC)CC(=O)O + water, O ⇌ C=C(COC=CC=O)CC(=O)O + methylamine, CN | reverse of the imine formation with methylamine | 21 |
| CC(COC=CC=O)CC(=O)O ⇌ C=C(COC=CC=O)CC(=O)O + hydrogen, [H][H] | reverse of the hydrogenation of the C=C bond | 130 |
| O=CC=COCC(CBr)Cc1ccccc1 ⇌ C=C(COC=CC=O)Cc1ccccc1 + hydrogen bromide, Br | reverse of the addition of hydrogen bromide to the C=C bond | 67 |
| C=C(COC=CC(O)C#N)Cc1ccccc1 ⇌ C=C(COC=CC=O)Cc1ccccc1 + hydrogen cyanide, C#N | reverse of the addition of hydrogen cyanide to the carbonyl group | 27 |
| C=C(COC=CC(O)OC)Cc1ccccc1 ⇌ C=C(COC=CC=O)Cc1ccccc1 + methanol, CO | reverse of the addition of methanol to the carbonyl group | 21 |
| CC(COC=CC=O)Cc1ccccc1 ⇌ C=C(COC=CC=O)Cc1ccccc1 + hydrogen, [H][H] | reverse of the hydrogenation of the C=C bond | 125 |
| C=C(COCCCC#N)C1CO1 ⇌ C=C(COC=CCC#N)C1CO1 + hydrogen, [H][H] | reverse of the hydrogenation of the C=C bond | 113 |
| CC(Br)(COC=CCC#N)C1CO1 ⇌ C=C(COC=CCC#N)C1CO1 + hydrogen bromide, Br | reverse of the addition of hydrogen bromide to the C=C bond | 71 |
| C=CCOC=CCC#N + methyloxirane, CC1CO1 ⇌ C=C(COC=CCC#N)C1CO1 + methane, C | reverse of the exchange of groups with methane | -28 |
| C=C(COCC(Cl)CC#N)C1CO1 ⇌ C=C(COC=CCC#N)C1CO1 + hydrogen chloride, Cl | reverse of the addition of hydrogen chloride to the C=C bond | 45 |
| C=C(COC=CCC(=O)O)c1ccc(Cl)cc1[N+](=O)[O-] + water, O ⇌ C=C(COC=CCC(=O)O)c1ccc(Cl)cc1 + nitric acid, O[N+](=O)[O-] | reverse of the nitration of the aromatic ring with nitric acid | 104 |
| C=C(COC=CCC(=O)O)c1ccc(Cl)cc1Cl + hydrogen chloride, Cl ⇌ C=C(COC=CCC(=O)O)c1ccc(Cl)cc1 + chlorine, ClCl | reverse of the chlorination of the aromatic ring | 112 |
| C=C(COCCCC(=O)O)c1ccc(Cl)cc1 ⇌ C=C(COC=CCC(=O)O)c1ccc(Cl)cc1 + hydrogen, [H][H] | reverse of the hydrogenation of the C=C bond | 117 |
| O=C(O)CC=COCC1(c2ccc(Cl)cc2)CC=CCC1 ⇌ C=C(COC=CCC(=O)O)c1ccc(Cl)cc1 + 1,3-butadiene, C=CC=C | reverse of the Diels-Alder reaction with 1,3-butadiene | 155 |
| C=C(COC=CCC(C)(O)OC)c1ccco1 ⇌ C=C(COC=CCC(C)=O)c1ccco1 + methanol, CO | reverse of the addition of methanol to the carbonyl group | 34 |
| C=C(COCC(Br)CC(C)=O)c1ccco1 ⇌ C=C(COC=CCC(C)=O)c1ccco1 + hydrogen bromide, Br | reverse of the addition of hydrogen bromide to the C=C bond | 55 |
| C=C(COC=CCC(C)(O)O)c1ccco1 ⇌ C=C(COC=CCC(C)=O)c1ccco1 + water, O | reverse of the hydration of the carbonyl group | 25 |
| CC(=O)CC=COCC(Br)(CBr)c1ccco1 ⇌ C=C(COC=CCC(C)=O)c1ccco1 + bromine, BrBr | reverse of the addition of bromine to the C=C bond | 95 |
| CCC=COCC(CCl)C(=O)OC ⇌ C=C(COC=CCC)C(=O)OC + hydrogen chloride, Cl | reverse of the addition of hydrogen chloride to the C=C bond | 56 |
| C=C(COC1CC=CCC1CC)C(=O)OC ⇌ C=C(COC=CCC)C(=O)OC + 1,3-butadiene, C=CC=C | reverse of the Diels-Alder reaction with 1,3-butadiene | 157 |
| C=C(COCC(Cl)CC)C(=O)OC ⇌ C=C(COC=CCC)C(=O)OC + hydrogen chloride, Cl | reverse of the addition of hydrogen chloride to the C=C bond | 55 |
| C=C(COCC(O)CC)C(=O)OC ⇌ C=C(COC=CCC)C(=O)OC + water, O | reverse of the addition of water to the C=C bond | 36 |
| CP(C)C(C)(Br)COC=CCF ⇌ C=C(COC=CCF)P(C)C + hydrogen bromide, Br | reverse of the addition of hydrogen bromide to the C=C bond | 80 |
| CP(C)C(Br)(CBr)COC=CCF ⇌ C=C(COC=CCF)P(C)C + bromine, BrBr | reverse of the addition of bromine to the C=C bond | 114 |
| CP(C)C(C)(Cl)COC=CCF ⇌ C=C(COC=CCF)P(C)C + hydrogen chloride, Cl | reverse of the addition of hydrogen chloride to the C=C bond | 70 |
| CP(C)C(CCl)COC=CCF ⇌ C=C(COC=CCF)P(C)C + hydrogen chloride, Cl | reverse of the addition of hydrogen chloride to the C=C bond | 54 |
| C=C(COC=CC(N)Cl)OC + hydrogen chloride, Cl ⇌ C=C(COC=CCN)OC + chlorine, ClCl | reverse of the chlorination of a saturated carbon | 147 |
| COC(C)COC=CCN ⇌ C=C(COC=CCN)OC + hydrogen, [H][H] | reverse of the hydrogenation of the C=C bond | 108 |
| COC(CBr)COC=CCN ⇌ C=C(COC=CCN)OC + hydrogen bromide, Br | reverse of the addition of hydrogen bromide to the C=C bond | 46 |
| C=C(COC(Br)C(Br)CN)OC ⇌ C=C(COC=CCN)OC + bromine, BrBr | reverse of the addition of bromine to the C=C bond | 126 |